**Calculated bond dissociation enthalpies of C#CCOc1nc(CC(C(N)=O)C2(CN)CSCN2)c(CN)[nH]1 (gas phase, 298.15 K, machine-learned potential, ±0.8 kcal/mol)**

bond: radicals formed; bond dissociation enthalpy (kcal/mol)
C-O: C#C[CH2] + NCc1[nH]c([O])nc1CC(C(N)=O)C1(CN)CSCN1; 39.9
C-N: C#CCOc1nc(CC(C(N)=O)C2(CN)CSCN2)c([CH2])[nH]1 + [NH2]; 70.5
C-C: C#CCOc1nc([CH2])c(CN)[nH]1 + NCC1([CH]C(N)=O)CSCN1; 71.2
C-C: C#CCOc1nc(CC([C]2CSCN2)C(N)=O)c(CN)[nH]1 + [CH2]N; 71.7
C-C: C#CCOc1nc(C[CH]C(N)=O)c(CN)[nH]1 + NC[C]1CSCN1; 78.4
C-H: C#CCOc1nc(CC(C(N)=O)C2(CN)CSCN2)c([CH]N)[nH]1 + [H]; 83.4
N-H: C#CCOC1=NC(CC(C(N)=O)C2(CN)CSCN2)=C(CN)[N]1 + [H]; 84.6
C-H: C#CCOc1nc([CH]C(C(N)=O)C2(CN)CSCN2)c(CN)[nH]1 + [H]; 85.2
C-N: C#CCOc1nc(CC(C(N)=O)C2([CH2])CSCN2)c(CN)[nH]1 + [NH2]; 85.8
C-H: C#C[CH]Oc1nc(CC(C(N)=O)C2(CN)CSCN2)c(CN)[nH]1 + [H]; 86.7
C-C: C#CCOc1nc(C[CH]C2(CN)CSCN2)c(CN)[nH]1 + N[C]=O; 87.6
C-H: C#CCOc1nc(CC(C(N)=O)C2(CN)CS[CH]N2)c(CN)[nH]1 + [H]; 87.8
C-H: C#CCOc1nc(C[C](C(N)=O)C2(CN)CSCN2)c(CN)[nH]1 + [H]; 89.2
N-H: C#CCOc1nc(CC(C(N)=O)C2(CN)CSC[N]2)c(CN)[nH]1 + [H]; 90.3
C-H: C#CCOc1nc(CC(C(N)=O)C2(CN)[CH]SCN2)c(CN)[nH]1 + [H]; 91.9
C-H: C#CCOc1nc(CC(C(N)=O)C2([CH]N)CSCN2)c(CN)[nH]1 + [H]; 92.6
N-H: C#CCOc1nc(CC(C(N)=O)C2(C[NH])CSCN2)c(CN)[nH]1 + [H]; 98.3
N-H: C#CCOc1nc(CC(C(N)=O)C2(CN)CSCN2)c(C[NH])[nH]1 + [H]; 100.1
C-N: C#CCOc1nc(CC([C]=O)C2(CN)CSCN2)c(CN)[nH]1 + [NH2]; 100.6
C-C: C#CCOc1nc(CC(C(N)=O)C2(CN)CSCN2)[c][nH]1 + [CH2]N; 105.2
C-O: C#CC[O] + NCc1[nH][c]nc1CC(C(N)=O)C1(CN)CSCN1; 109.4
C-C: C#CCOc1n[c]c(CN)[nH]1 + [CH2]C(C(N)=O)C1(CN)CSCN1; 111.0
N-H: C#CCOc1nc(CC(C([NH])=O)C2(CN)CSCN2)c(CN)[nH]1 + [H]; 113.3
C-C: [C]#C + [CH2]Oc1nc(CC(C(N)=O)C2(CN)CSCN2)c(CN)[nH]1; 120.9
C-H: [C]#CCOc1nc(CC(C(N)=O)C2(CN)CSCN2)c(CN)[nH]1 + [H]; 133.8